**Isomers (calculated, isolated molecules, 298.15 K)**

C6H10O2 (±0.8 kJ/mol):

isomer,relative enthalpy (kJ/mol)
C=C(C)[C@@H]1O[C@H]1CO,0
C=C(C)[C@@H]1O[C@@H]1CO,10

C10H12O4S (±1 kJ/mol):

isomer,relative enthalpy (kJ/mol)
CS(=O)(=O)[C@@H]1CC[C@@H](c2ccco2)C1=O,0
CS(=O)(=O)[C@@H]1CC[C@H](c2ccco2)C1=O,1

C12H17NO (±1 kJ/mol):

isomer,relative enthalpy (kJ/mol)
CO/C=C/N(C)CCc1ccccc1,0
CO/C=C\N(C)CCc1ccccc1,1

C10H14ClNO2 (±1 kJ/mol):

isomer,relative enthalpy (kJ/mol)
Nc1ccc(C[C@@H](O)[C@H](O)CCl)cc1,0
Nc1ccc(C[C@@H](O)[C@@H](O)CCl)cc1,1

C10H12N4O3S (±3 kJ/mol):

isomer,relative enthalpy (kJ/mol)
N[C@@H](Oc1ccccc1)c1c[nH]nc1S(N)(=O)=O,0
C=C(OC=O)[C@@]1(Oc2nccnn2)SCN[C@@H]1C,130
O=[N+]([O-])c1cnnnc1S[C@@]12CCC[C@@H]1OCC2,410
C#C[C@@H]1CC[C@H](NS(=O)(=O)c2nnno2)[C@H]1C=C,417

C7H8ClN (±0.8 kJ/mol):

isomer,relative enthalpy (kJ/mol)
N#C/C=C(\CCl)C1CC1,0
N#C/C=C(/CCl)C1CC1,4